Conformers of CC(C)(C)COC(=O)CC(=O)O, calculated (isolated molecules, atoms numbered as in the SMILES, hydrogens last, from a machine-learned potential, ±0.1 kcal/mol)

conformer	shape	energy above the lowest (kcal/mol)
1	C1-C2-C5-O6 -180°; C2-C5-O6-C7 179°; C5-O6-C7-O8 0°; O6-C7-C9-C10 -179°; C7-C9-C10-O11 179°; hydrogen bond O12-H···O8 1.74 Å	0.00
2	C1-C2-C5-O6 62°; C2-C5-O6-C7 -105°; C5-O6-C7-O8 -1°; O6-C7-C9-C10 178°; C7-C9-C10-O11 -178°; hydrogen bond O12-H···O8 1.74 Å	0.37
3	C1-C2-C5-O6 57°; C2-C5-O6-C7 101°; C5-O6-C7-O8 2°; O6-C7-C9-C10 70°; C7-C9-C10-O11 11°	0.50
4	C1-C2-C5-O6 62°; C2-C5-O6-C7 177°; C5-O6-C7-O8 5°; O6-C7-C9-C10 79°; C7-C9-C10-O11 3°	0.81
5	C1-C2-C5-O6 -63°; C2-C5-O6-C7 103°; C5-O6-C7-O8 2°; O6-C7-C9-C10 43°; C7-C9-C10-O11 -125°	0.97